## Reaction energies, calculated (isolated molecules, 298.15 K, ±0.7 kcal/mol)

| reaction | ΔH (kcal/mol) | ΔG (kcal/mol) |
| --- | --- | --- |
| Nc1ccc(CCOO)cc1 + chlorine, ClCl ⇌ Nc1ccc(CCOO)cc1Cl + hydrogen chloride, Cl | -30.6 | -30.6 |
| Nc1ccc(CCOO)cc1 + chlorine, ClCl ⇌ Nc1ccc(CCOO)c(Cl)c1 + hydrogen chloride, Cl | -31.0 | -29.8 |
| Nc1ccc(CCOO)cc1 + methane, C ⇌ CCOO + Cc1ccc(N)cc1 | 3.0 | -0.5 |
| Nc1ccc(CCOO)cc1 + nitric acid, O[N+](=O)[O-] ⇌ Nc1ccc(CCOO)c([N+](=O)[O-])c1 + water, O | -28.7 | -27.5 |
| Nc1ccc(CCOO)cc1 + dimethyl sulfide, CSC ⇌ Nc1ccc(CCO)cc1 + dimethyl sulfoxide, CS(C)=O | -46.0 | -45.9 |
| Nc1ccc(CCOO)cc1 + methane, C ⇌ CCc1ccc(N)cc1 + methyl hydroperoxide, COO | 5.9 | 3.0 |
| Nc1ccc(CCOO)cc1 + nitric acid, O[N+](=O)[O-] ⇌ Nc1ccc(CCOO)cc1[N+](=O)[O-] + water, O | -32.3 | -31.2 |
| Nc1ccc(CCOO)cc1 ⇌ Nc1ccc(CC=O)cc1 + water, O | -58.3 | -69.9 |
| C#CN1CCC(OC(C)=O)C1 + hydrogen, [H][H] ⇌ C=CN1CCC(OC(C)=O)C1 | -47.5 | -38.4 |
| C#CN1CCC(OC(C)=O)C1 + chlorine, ClCl ⇌ C#CN1CC(OC(C)=O)CC1Cl + hydrogen chloride, Cl | -33.0 | -32.5 |
| C#CN1CCC(OC(C)=O)C1 + water, O ⇌ C#CN1CCC(O)C1 + acetic acid, CC(=O)O | 3.6 | 1.8 |
| C#CN1CCC(OC(C)=O)C1 + methane, C ⇌ C#CN1CCC(OC=O)C1 + ethane, CC | 10.2 | 9.9 |
| C#CN1CCC(OC(C)=O)C1 + chlorine, ClCl ⇌ C#CN1CC(Cl)C(OC(C)=O)C1 + hydrogen chloride, Cl | -28.3 | -27.8 |
| OC1NCCCC1Br ⇌ O=C1NCCCC1Br + hydrogen, [H][H] | 5.4 | -4.1 |
| OC1NCCCC1Br ⇌ OC1C=CCCN1 + hydrogen bromide, Br | 18.3 | 6.9 |
| OC1NCCCC1Br ⇌ OC1=CCCCN1 + hydrogen bromide, Br | 12.8 | 1.3 |
| OC1NCCCC1Br ⇌ BrC1=CNCCC1 + water, O | 12.4 | 0.3 |
| OC1NCCCC1Br + chlorine, ClCl ⇌ OC1(Cl)NCCCC1Br + hydrogen chloride, Cl | -35.0 | -34.2 |
| OC1NCCCC1Br + ammonia, N ⇌ NC1CCCNC1O + hydrogen bromide, Br | 2.6 | 3.3 |
| OC1NCCCC1Br + chlorine, ClCl ⇌ OC1NC(Cl)CCC1Br + hydrogen chloride, Cl | -36.2 | -35.6 |
| OC1NCCCC1Br + hydrogen chloride, Cl ⇌ OC1NCCCC1Cl + hydrogen bromide, Br | 2.0 | 2.0 |
| Cc1ccc(CC(=O)NO)cc1 + nitric acid, O[N+](=O)[O-] ⇌ Cc1ccc(CC(=O)NO)cc1[N+](=O)[O-] + water, O | -27.3 | -24.7 |
| Cc1ccc(CC(=O)NO)cc1 + water, O ⇌ Cc1ccc(CC(=O)O)cc1 + hydroxylamine, NO | 4.6 | 3.0 |
| Cc1ccc(CC(=O)NO)cc1 + chlorine, ClCl ⇌ Cc1ccc(C(Cl)C(=O)NO)cc1 + hydrogen chloride, Cl | -26.0 | -25.2 |
| Cc1ccc(CC(=O)NO)cc1 + methane, C ⇌ CCc1ccc(C)cc1 + O=CNO | 10.5 | 8.2 |
| Cc1ccc(CC(=O)NO)cc1 + nitric acid, O[N+](=O)[O-] ⇌ Cc1ccc(CC(=O)NO)c([N+](=O)[O-])c1 + water, O | -29.4 | -27.3 |
| Cc1ccc(CC(=O)NO)cc1 + chlorine, ClCl ⇌ Cc1ccc(CC(=O)NO)c(Cl)c1 + hydrogen chloride, Cl | -29.6 | -28.7 |
| Cc1ccc(CC(=O)NO)cc1 + chlorine, ClCl ⇌ Cc1ccc(CC(=O)NO)cc1Cl + hydrogen chloride, Cl | -29.8 | -28.5 |
| Cc1ccc(CC(=O)NO)cc1 + chlorine, ClCl ⇌ O=C(Cc1ccc(CCl)cc1)NO + hydrogen chloride, Cl | -26.8 | -25.6 |